Computed torsional energies (isolated molecules, the rest relaxed at each angle, atoms numbered as in the SMILES, hydrogens last, ±0.4 kJ/mol):

O=C(F)CCl

O1-C2-C4-Cl5 angle (degrees): torsional energy (kJ/mol)
- -150: 4.6
- -120: 3.3
- -90: 5.8
- -60: 8.5
- -30: 3.7
- 0: 0.0
- 30: 3.7
- 60: 8.5
- 90: 5.8
- 120: 3.3
- 150: 4.6
- 180: 6.2

CO/C=C/S(C)(=O)=O

C3-C4-S5-C6 angle (degrees): torsional energy (kJ/mol)
- -150: 10.5
- -120: 0.6
- -90: 2.4
- -60: 12.4
- -30: 18.0
- 0: 17.7
- 30: 18.0
- 60: 12.4
- 90: 2.4
- 120: 0.6
- 150: 10.5
- 180: 22.5